Computed reaction enthalpies from bond strengths (gas phase, 298.15 K, bond dissociation enthalpies in kJ/mol, machine-learned potential, ±3 kJ/mol)

CCCNS(=O)(=O)c1cccc(C(=O)O)c1 + chloromethane (CCl) -> CCCNS(C)(=O)=O + O=C(O)c1cccc(Cl)c1
Broken: S-C in CCCNS(=O)(=O)c1cccc(C(=O)O)c1 354, C-Cl in chloromethane (CCl) 350
Formed: S-C in CCCNS(C)(=O)=O 312, C-Cl in O=C(O)c1cccc(Cl)c1 404
ΔH = 704 - 716 = -12 kJ/mol